# Geometry and vibrations (computed, isolated molecules, Å, at the energy minimum)

## CCCC(=O)/C=C/C(=O)OC, C8H12O3

23
CCCC(=O)/C=C/C(=O)OC C8H12O3
C 1.7197 -0.2012 -0.3099
H -3.2251 -1.5005 -0.7596
C -2.0342 0.0632 0.0806
H -4.6084 -0.3745 1.0243
H 0.4127 0.6795 1.0703
O 4.0412 -0.1668 -0.2325
C -0.7277 -0.3409 -0.5534
H -5.4225 -0.3242 -0.5365
H 6.0549 -0.1713 -0.2359
H 5.3277 -0.1937 1.3959
H -4.6052 1.1093 0.0771
H 1.8351 -0.7755 -1.2181
C -4.5478 0.0226 0.0105
C -3.2606 -0.4144 -0.6728
H -2.0307 -0.3125 1.1096
C 5.2678 0.2242 0.3947
O -0.6685 -0.9876 -1.5782
H -3.2230 -0.0302 -1.6922
C 0.5078 0.1030 0.1582
H 5.3293 1.3074 0.4567
C 2.9368 0.2433 0.4077
O 2.9507 0.8862 1.4280
H -2.0301 1.1547 0.1753

Harmonic vibrations (cm^-1): 25, 61, 69, 85, 94, 148, 158, 168, 228, 246, 250, 280, 345, 367, 505, 528, 662, 705, 756, 757, 868, 888, 912, 927, 974, 1013, 1040, 1066, 1081, 1111, 1157, 1186, 1207, 1231, 1255, 1302, 1330, 1333, 1346, 1416, 1422, 1458, 1478, 1496, 1498, 1508, 1510, 1516, 1692, 1758, 1782, 3012, 3035, 3044, 3058, 3067, 3091, 3114, 3120, 3150, 3180, 3184, 3210
Zero-point energy: 5.174 eV
Entropy at 298.15 K (vibrations below 60 cm^-1 counted as 60): 473.6 J/(mol K)
Rotational constants (GHz): 4.289, 0.340, 0.317

## CCCC(=O)/C=C/C(F)F, C7H10F2O

20
CCCC(=O)/C=C/C(F)F C7H10F2O
H 0.5210 0.0376 1.1794
C -1.3092 1.0248 1.7701
O -1.4049 1.1568 -1.0217
H 0.3601 2.3310 2.2044
H 0.0177 -0.2341 -2.5643
C -0.5384 0.0367 0.9081
F 3.0755 -2.1739 -1.9196
H -0.8906 -0.9860 1.0714
C 1.7444 -2.2657 -2.1782
H 1.1349 -1.7765 -0.1390
C 0.9790 -1.4850 -1.1692
H -1.3749 0.6210 2.7810
H 1.5700 -1.9418 -3.2028
C -0.6547 2.3986 1.8096
F 1.4187 -3.5821 -2.0835
C 0.1544 -0.4983 -1.5222
H -0.6058 2.8345 0.8138
H -2.3267 1.1101 1.3898
H -1.2148 3.0805 2.4472
C -0.6556 0.3120 -0.5742

Harmonic vibrations (cm^-1): 38, 44, 95, 105, 132, 150, 202, 265, 291, 361, 400, 411, 543, 569, 600, 646, 751, 832, 847, 909, 928, 1005, 1070, 1081, 1094, 1102, 1131, 1166, 1228, 1253, 1265, 1309, 1316, 1376, 1382, 1407, 1418, 1420, 1462, 1491, 1508, 1518, 1709, 1745, 3026, 3038, 3052, 3068, 3095, 3109, 3114, 3132, 3172, 3195
Zero-point energy: 4.375 eV
Entropy at 298.15 K (vibrations below 60 cm^-1 counted as 60): 437.8 J/(mol K)
Rotational constants (GHz): 2.996, 0.475, 0.459

## CCCC(=O)/C=C/COC, C8H14O2

24
CCCC(=O)/C=C/COC C8H14O2
C 0.3500 0.3515 -0.0310
C -0.4557 -1.6291 1.3377
H -1.2398 -3.3965 -0.6721
H -1.4283 -1.1274 1.3475
H -0.1439 4.9623 0.1779
H 0.0727 -1.2579 2.2221
C 1.0235 0.9036 -1.0410
C 1.1160 2.3641 -1.3027
H 2.1722 2.6681 -1.2909
C 0.4377 4.4733 -0.5976
H -1.6978 -4.7308 0.3824
H 1.5480 0.2510 -1.7302
C -1.5896 -3.6487 0.3270
H 1.4663 4.8443 -0.5651
C 0.3217 -1.1247 0.1425
O 0.9059 -1.8757 -0.6137
C -0.6181 -3.1387 1.3827
H -0.9707 -3.4240 2.3749
H 0.0086 4.7126 -1.5749
H -2.5774 -3.2071 0.4664
H -0.1860 0.9682 0.6774
H 0.3576 -3.6030 1.2406
H 0.7403 2.5766 -2.3135
O 0.3869 3.0878 -0.3466

Harmonic vibrations (cm^-1): 37, 49, 80, 86, 122, 149, 178, 222, 241, 251, 294, 301, 366, 450, 542, 590, 681, 776, 805, 889, 904, 912, 953, 1000, 1050, 1052, 1070, 1092, 1101, 1158, 1175, 1188, 1240, 1248, 1270, 1296, 1310, 1328, 1380, 1406, 1417, 1423, 1455, 1481, 1490, 1501, 1502, 1507, 1518, 1520, 1695, 1755, 2963, 2986, 2999, 3017, 3037, 3047, 3056, 3057, 3092, 3112, 3130, 3144, 3166, 3197
Zero-point energy: 5.672 eV
Entropy at 298.15 K (vibrations below 60 cm^-1 counted as 60): 457.8 J/(mol K)
Rotational constants (GHz): 3.791, 0.446, 0.421